## Enthalpies of homolysis (computed, gas phase, 298.15 K, some bonds left out, ±2 kJ/mol)

### Clc1ccc(CCCc2ccc(Cl)cc2)cc1

bond: radicals formed | enthalpy of homolysis (kJ/mol)
C-C: [CH2]c1ccc(Cl)cc1 + [CH2]Cc1ccc(Cl)cc1 | 328
C-H: Clc1ccc([CH]CCc2ccc(Cl)cc2)cc1 + hydrogen atom, [H] | 365
C-Cl: chlorine atom, [Cl] + Clc1ccc(CCCc2cc[c]cc2)cc1 | 407
C-H: Clc1ccc(C[CH]Cc2ccc(Cl)cc2)cc1 + hydrogen atom, [H] | 415
C-C: Clc1cc[c]cc1 + [CH2]CCc1ccc(Cl)cc1 | 437
C-H: Clc1c[c]c(CCCc2ccc(Cl)cc2)cc1 + hydrogen atom, [H] | 470
C-H: Clc1[c]cc(CCCc2ccc(Cl)cc2)cc1 + hydrogen atom, [H] | 478

### C=CC1C(=O)NC1c1ccc(C#N)cc1

C-H: C=CC1[C](c2ccc(C#N)cc2)NC1=O + hydrogen atom, [H] | 352
C-H: C=C[C]1C(=O)NC1c1ccc(C#N)cc1 + hydrogen atom, [H] | 356
C-C: vinyl radical, [CH]=C + N#Cc1ccc(C2[CH]C(=O)N2)cc1 | 426
C-C: C=CC1[CH]NC1=O + N#Cc1cc[c]cc1 | 431
C-H: C=[C]C1C(=O)NC1c1ccc(C#N)cc1 + hydrogen atom, [H] | 452
N-H: C=CC1C(=O)[N]C1c1ccc(C#N)cc1 + hydrogen atom, [H] | 457
C-H: [CH]=CC1C(=O)NC1c1ccc(C#N)cc1 + hydrogen atom, [H] | 468
C-H: C=CC1C(=O)NC1c1[c]cc(C#N)cc1 + hydrogen atom, [H] | 475
C-H: C=CC1C(=O)NC1c1c[c]c(C#N)cc1 + hydrogen atom, [H] | 479
C-C: C=CC1C(=O)NC1c1cc[c]cc1 + [C]#N | 559

### CP(C)C(O)(O)CC#N

C-P: C[P]C + N#CC[C](O)O | 280
C-P: methyl radical, [CH3] + C[P]C(O)(O)CC#N | 317
C-C: CP(C)[C](O)O + [CH2]C#N | 322
C-H: CP(C)C(O)(O)[CH]C#N + hydrogen atom, [H] | 387
C-O: CP(C)[C](O)CC#N + hydroxyl radical, [OH] | 395
C-H: [CH2]P(C)C(O)(O)CC#N + hydrogen atom, [H] | 406
C-C: [CH2]C(O)(O)P(C)C + [C]#N | 499

### C#Cc1ccncc1C(F)(F)F

C-H: C#Cc1c[c]ncc1C(F)(F)F + hydrogen atom, [H] | 452
C-H: C#Cc1ccn[c]c1C(F)(F)F + hydrogen atom, [H] | 454
C-C: C#Cc1[c]cncc1 + F[C](F)F | 456
C-H: C#Cc1[c]cncc1C(F)(F)F + hydrogen atom, [H] | 481
C-F: C#Cc1ccncc1[C](F)F + fluorine atom, [F] | 494
C-H: [C]#Cc1ccncc1C(F)(F)F + hydrogen atom, [H] | 562
C-C: [C]#C + FC(F)(F)c1[c]ccnc1 | 577

### C1CCC23CCC2NCSC3C1

C-H: C1CCC23CCC2NCS[C]3C1 + hydrogen atom, [H] | 381
C-H: [CH]1NC2CCC23CCCCC3S1 + hydrogen atom, [H] | 387
C-H: C1CCC23CC[C]2NCSC3C1 + hydrogen atom, [H] | 400
N-H: C1CCC23CCC2[N]CSC3C1 + hydrogen atom, [H] | 403
C-H: [CH]1CCCC23CCC2NCSC13 + hydrogen atom, [H] | 408
C-H: [CH]1CCCC2SCNC3CCC132 + hydrogen atom, [H] | 411
C-H: [CH]1CCC2SCNC3CCC32C1 + hydrogen atom, [H] | 414
C-H: [CH]1CCC23CCC2NCSC3C1 + hydrogen atom, [H] | 416
C-H: [CH]1CC23CCCCC2SCNC13 + hydrogen atom, [H] | 421
C-H: [CH]1CC2NCSC3CCCCC123 + hydrogen atom, [H] | 425

### NC(=O)c1ccc(F)cn1

C-C: N[C]=O + Fc1cc[c]nc1 | 422
C-N: amino radical, [NH2] + O=[C]c1ccc(F)cn1 | 439
C-H: NC(=O)c1ccc(F)[c]n1 + hydrogen atom, [H] | 457
C-H: NC(=O)c1c[c]c(F)cn1 + hydrogen atom, [H] | 481
C-H: NC(=O)c1[c]cc(F)cn1 + hydrogen atom, [H] | 484
N-H: [NH]C(=O)c1ccc(F)cn1 + hydrogen atom, [H] | 487
C-F: NC(=O)c1cc[c]cn1 + fluorine atom, [F] | 526

### CC(=O)C=CCC(C)(C)C

C-C: [CH2]C=CC(C)=O + tert-butyl radical, C[C](C)C | 293
C-C: methyl radical, [CH3] + CC(C)(C)CC=C[C]=O | 351
C-H: CC(=O)C=C[CH]C(C)(C)C + hydrogen atom, [H] | 353
C-C: C[C](C)CC=CC(C)=O + methyl radical, [CH3] | 366
C-H: [CH2]C(=O)C=CCC(C)(C)C + hydrogen atom, [H] | 403
C-C: acetyl radical, C[C]=O + [CH]=CCC(C)(C)C | 405
C-C: [CH]=CC(C)=O + [CH2]C(C)(C)C | 427
C-H: [CH2]C(C)(C)CC=CC(C)=O + hydrogen atom, [H] | 427
C-H: CC(=O)C=[C]CC(C)(C)C + hydrogen atom, [H] | 447
C-H: CC(=O)[C]=CCC(C)(C)C + hydrogen atom, [H] | 458

### CC(=O)OCC(=O)Nc1cccc(S(C)(=O)=O)c1

C-S: CC(=O)OCC(=O)Nc1cccc([S](=O)=O)c1 + methyl radical, [CH3] | 301
C-S: CC(=O)OCC(=O)Nc1c[c]ccc1 + C[S](=O)=O | 348
C-O: CC([O])=O + [CH2]C(=O)Nc1cccc(S(C)(=O)=O)c1 | 354
C-N: CC(=O)OC[C]=O + CS(=O)(=O)c1cccc([NH])c1 | 361
C-C: [CH2]OC(C)=O + CS(=O)(=O)c1cccc(N[C]=O)c1 | 363
C-H: CC(=O)O[CH]C(=O)Nc1cccc(S(C)(=O)=O)c1 + hydrogen atom, [H] | 386
C-C: methyl radical, [CH3] + CS(=O)(=O)c1cccc(NC(=O)CO[C]=O)c1 | 401
N-H: CC(=O)OCC(=O)[N]c1cccc(S(C)(=O)=O)c1 + hydrogen atom, [H] | 409
C-O: acetyl radical, C[C]=O + CS(=O)(=O)c1cccc(NC(=O)C[O])c1 | 411
C-H: [CH2]C(=O)OCC(=O)Nc1cccc(S(C)(=O)=O)c1 + hydrogen atom, [H] | 413
C-H: [CH2]S(=O)(=O)c1cccc(NC(=O)COC(C)=O)c1 + hydrogen atom, [H] | 436
C-N: CC(=O)OCC([NH])=O + CS(=O)(=O)c1c[c]ccc1 | 469
C-H: CC(=O)OCC(=O)Nc1c[c]cc(S(C)(=O)=O)c1 + hydrogen atom, [H] | 473
C-H: CC(=O)OCC(=O)Nc1[c]ccc(S(C)(=O)=O)c1 + hydrogen atom, [H] | 475
C-H: CC(=O)OCC(=O)Nc1[c]c(S(C)(=O)=O)ccc1 + hydrogen atom, [H] | 478
C-H: CC(=O)OCC(=O)Nc1cc[c]c(S(C)(=O)=O)c1 + hydrogen atom, [H] | 482